Isomers of C9H18N2O4S2 (computed, isolated molecules, 298.15 K, ±1.1 kJ/mol)

{"isomer": "CC(C)[C@@H]1C[C@H](S)N(C(=O)O)C[C@@H]1S(N)(=O)=O", "relative_enthalpy_kj_per_mol": 16.2}
{"isomer": "CC(C)[C@@H]1C[C@@H](S)N(C(=O)O)C[C@@H]1S(N)(=O)=O", "relative_enthalpy_kj_per_mol": 4.0}
{"isomer": "CC(C)[C@@H]1C[C@@H](S)N(C(=O)O)C[C@H]1S(N)(=O)=O", "relative_enthalpy_kj_per_mol": 1.2}
{"isomer": "CC(C)[C@@H]1C[C@H](S)N(C(=O)O)C[C@H]1S(N)(=O)=O", "relative_enthalpy_kj_per_mol": 0.0}